## Computed heats of reaction (isolated molecules, 298.15 K, ±3 kJ/mol)

reaction: type | ΔH (kJ/mol)
- NCc1cc2ccc(CO)cc2o1 + chlorine, ClCl → NCc1cc2ccc(C(O)Cl)cc2o1 + hydrogen chloride, Cl: chlorination of a saturated carbon | -139
- NCc1cc2ccc(CO)cc2o1 + nitric acid, O[N+](=O)[O-] → NCc1cc2c([N+](=O)[O-])cc(CO)cc2o1 + water, O: nitration of the aromatic ring with nitric acid | -127
- NCc1cc2ccc(CO)cc2o1 + chlorine, ClCl → NC(Cl)c1cc2ccc(CO)cc2o1 + hydrogen chloride, Cl: chlorination of a saturated carbon | -135
- NCc1cc2ccc(CO)cc2o1 → NCc1cc2ccc(C=O)cc2o1 + hydrogen, [H][H]: loss of hydrogen from the alcohol | 54
- NCc1cc2ccc(CO)cc2o1 + nitric acid, O[N+](=O)[O-] → NCc1oc2cc(CO)ccc2c1[N+](=O)[O-] + water, O: nitration of the aromatic ring with nitric acid | -119
- NCc1cc2ccc(CO)cc2o1 + chlorine, ClCl → NCc1oc2cc(CO)ccc2c1Cl + hydrogen chloride, Cl: chlorination of the aromatic ring | -113
- NCc1cc2ccc(CO)cc2o1 + methane, C → methanol, CO + Cc1ccc2cc(CN)oc2c1: exchange of groups with methane | 20
- NCc1cc2ccc(CO)cc2o1 + chlorine, ClCl → NCc1cc2c(Cl)cc(CO)cc2o1 + hydrogen chloride, Cl: chlorination of the aromatic ring | -124